Enthalpies of isomers, computed (isolated molecules, 298.15 K)

**C7H14N2O2S2 (±1 kJ/mol)**

isomer                                  relative enthalpy (kJ/mol)
NS(=O)(=O)[C@@H]1CS[C@H]2NCC[C@H]2C1    0.0
NS(=O)(=O)[C@@H]1CS[C@@H]2NCC[C@@H]2C1  5.5
NS(=O)(=O)[C@@H]1CS[C@H]2NCC[C@@H]2C1   6.4
NS(=O)(=O)[C@@H]1CS[C@@H]2NCC[C@H]2C1   16.5

**C7H13NO2 (±0.8 kJ/mol)**

isomer                       relative enthalpy (kJ/mol)
CN(C)[C@@H]1C[C@H]1CC(=O)O   0.0
CN(C)[C@@H]1C[C@@H]1CC(=O)O  2.2

**C6H10BrN (±0.8 kJ/mol)**

isomer                relative enthalpy (kJ/mol)
C=C[C@@H](C)N/C=C\Br  0.0
C=C[C@@H](C)N/C=C/Br  14.2

**C4H10FN3O2S (±0.9 kJ/mol)**

isomer                           relative enthalpy (kJ/mol)
NS(=O)(=O)[C@@H]1NCC[C@@H](F)N1  0.0
NS(=O)(=O)[C@@H]1NCC[C@H](F)N1   17.9

**C12H15NO (±3 kJ/mol)**

isomer                  relative enthalpy (kJ/mol)
NCC/C=C/C(=O)Cc1ccccc1  0.0
NCC(=O)/C=C/CCc1ccccc1  0.1
NC/C=C/C(=O)CCc1ccccc1  1.0

**C8H14O3 (±2 kJ/mol)**

isomer                    relative enthalpy (kJ/mol)
CC(=O)OC(=O)CC(C)(C)C     0.0
CC(=O)CCC(=O)OC(C)C       14.7
CCC(=O)O[C@@H](C)CC(C)=O  23.4
C=CCC(=O)O[C@@H](C)CCO    101.4
C[C@@H](CO)OC(=O)CC1CC1   135.0

**C10H14N2O2 (±1 kJ/mol)**

isomer                 relative enthalpy (kJ/mol)
CCc1cccc(N)c1OC/C=N\O  0.0
CCc1cccc(N)c1OC/C=N/O  0.8

**C12H20F3N3O3S2 (±1.4 kJ/mol)**

isomer                                                  relative enthalpy (kJ/mol)
C[C@@]1(C(F)(F)F)CCS[C@@](C(N)=O)(S(=O)(=O)C2NCCCN2)C1  0.0
C[C@@]1(C(F)(F)F)CCS[C@](C(N)=O)(S(=O)(=O)C2NCCCN2)C1   8.1